# Proton affinities (computed, gas phase, 298.15 K, ±2 kJ/mol)

## C=CC(OC#N)N(C)C

ion formed: atom; proton affinity (kJ/mol)
C=CC(OC#N)[NH+](C)C: N; 881.0

## C=CC(OC#N)OC(C)=O

C=CC(OC#N)OC(C)=[OH+]: O; 786.3

## C=CC(OC#N)P(C)C

C=CC(OC#N)[PH+](C)C: P; 898.6

## C=CC(OC#N)SC

C=CC(OC#N)[SH+]C: S; 773.3

## C=CC(OC#N)[N+](=O)[O-]

C=CC(OC#[NH+])[N+](=O)[O-]: N; 793.7

## C=CC(S)OC#N

C=CC([SH2+])OC#N: S; 730.6